Relaxed molecules: computed positions (Å); atoms in no particular order

atom x y z
H1 -1.251 3.257 0.739
C2 0.901 -1.216 0.598
H3 -1.922 2.841 -2.904
H4 1.230 -2.449 2.326
H5 -3.259 1.738 0.409
C6 1.480 -2.441 1.263
H7 0.327 0.909 -0.589
C8 -0.736 0.822 -0.402
C9 -1.372 2.002 -2.474
H10 -1.659 4.102 -0.762
H11 -0.045 3.421 -0.540
H12 -0.316 2.132 -2.714
C13 -1.580 1.942 -0.958
H14 1.127 -1.211 -0.471
H15 1.320 -0.305 1.031
O16 3.606 -1.681 0.508
C17 3.653 -3.703 1.766
H18 3.247 -4.631 1.363
H19 -2.261 -0.355 0.489
C20 2.981 -2.523 1.117
H21 4.724 -3.662 1.593
C22 -1.105 3.261 -0.341
H23 1.036 -3.346 0.842
H24 -1.716 1.083 -2.947
H25 -3.628 2.594 -1.088
H26 3.450 -3.703 2.837
C27 -3.065 1.761 -0.664
O28 -0.500 -1.259 0.802
H29 -3.449 0.841 -1.105
C30 -1.210 -0.224 0.278

Bonds of each atom but hydrogen, with their lengths:
C2: C6 1.509, H14 1.093, H15 1.092, O28 1.416
C6: C2 1.509, H4 1.092, C20 1.510, H23 1.092
C8: H7 1.083, C13 1.509, C30 1.335
C9: H3 1.091, H12 1.091, C13 1.531, H24 1.089
C13: C8 1.509, C9 1.531, C22 1.532, C27 1.525
O16: C20 1.213
C17: H18 1.090, C20 1.505, H21 1.086, H26 1.090
C20: C6 1.510, O16 1.213, C17 1.505
C22: H1 1.090, H10 1.092, H11 1.090, C13 1.532
C27: H5 1.091, C13 1.525, H25 1.091, H29 1.090
O28: C2 1.416, C30 1.360
C30: C8 1.335, H19 1.080, O28 1.360

Double bonds: C8=C30, O16=C20

SMILES: CC(=O)CCO/C=C/C(C)(C)C

Atoms in the order of the SMILES: C17, C20, O16, C6, C2, O28, C30, C8, C13, C27, C9, C22

atom x y z
H1 3.623 2.074 3.115
S2 4.150 -0.719 2.575
N3 1.920 -0.146 1.251
C4 1.810 2.451 2.007
C5 -3.170 -1.468 -2.591
C6 -0.059 -1.193 -0.428
H7 -3.988 -1.866 -1.989
C8 -0.099 0.143 -0.025
H9 3.681 -1.772 1.897
C10 -2.091 -0.902 -1.713
C11 2.857 1.676 2.468
C12 -1.143 0.954 -0.476
H13 -2.788 -2.278 -3.208
N14 0.851 1.982 1.207
H15 1.732 3.494 2.287
H16 0.750 -1.819 -0.083
C17 -2.123 0.433 -1.308
C18 0.948 0.695 0.861
H19 -3.584 -0.703 -3.246
C20 2.861 0.347 2.045
H21 -2.924 1.073 -1.654
C22 -1.044 -1.704 -1.260
H23 -1.171 1.988 -0.168
H24 -0.998 -2.741 -1.567

Bonds of each atom but hydrogen, with their lengths:
S2: H9 1.337, C20 1.755
N3: C18 1.343, C20 1.326
C4: C11 1.382, N14 1.334, H15 1.083
C5: H7 1.091, C10 1.502, H13 1.088, H19 1.089
C6: C8 1.396, H16 1.080, C22 1.387
C8: C6 1.396, C12 1.397, C18 1.478
C10: C5 1.502, C17 1.395, C22 1.394
C11: H1 1.079, C4 1.382, C20 1.395
C12: C8 1.397, C17 1.387, H23 1.079
N14: C4 1.334, C18 1.336
C17: C10 1.395, C12 1.387, H21 1.082
C18: N3 1.343, C8 1.478, N14 1.336
C20: S2 1.755, N3 1.326, C11 1.395
C22: C6 1.387, C10 1.394, H24 1.082

Aromatic bonds: N3:C18, N3:C20, C4:C11, C4:N14, C6:C8, C6:C22, C8:C12, C10:C17, C10:C22, C11:C20, C12:C17, N14:C18

SMILES: Cc1ccc(-c2nccc(S)n2)cc1

Atoms in the order of the SMILES: C5, C10, C17, C12, C8, C18, N14, C4, C11, C20, S2, N3, C6, C22

atom x y z
O1 0.553 -1.880 -1.793
O2 -1.829 0.144 -1.650
H3 -0.953 -1.914 -0.397
C4 0.518 1.452 1.760
H5 1.651 -0.459 0.232
H6 1.111 1.244 -1.345
C7 -1.132 -0.402 1.862
C8 -0.088 0.172 1.262
C9 0.664 -0.653 -2.334
H10 -1.573 0.050 2.739
O11 -1.106 2.131 -1.153
H12 0.441 2.237 1.008
H13 1.577 1.315 1.989
O14 0.933 -0.445 -3.476
C15 0.438 0.401 -1.245
H16 0.013 1.795 2.660
N17 -0.948 0.944 -1.376
C18 0.127 -1.795 -0.421
H19 -1.576 -1.321 1.509
H20 0.608 -2.603 0.121
C21 0.573 -0.412 0.047

Bonds of each atom but hydrogen, with their lengths:
O1: C9 1.346, C18 1.439
O2: N17 1.221
C4: C8 1.501, H12 1.090, H13 1.092, H16 1.088
C7: C8 1.334, H10 1.081, H19 1.080
C8: C4 1.501, C7 1.334, C21 1.501
C9: O1 1.346, O14 1.192, C15 1.532
O11: N17 1.218
O14: C9 1.192
C15: H6 1.083, C9 1.532, N17 1.494, C21 1.532
N17: O2 1.221, O11 1.218, C15 1.494
C18: O1 1.439, H3 1.087, H20 1.085, C21 1.527
C21: H5 1.095, C8 1.501, C15 1.532, C18 1.527

Double bonds: C7=C8, C9=O14, O11=N17

SMILES: C=C(C)[C@H]1COC(=O)[C@H]1[N+](=O)[O-]

Atoms in the order of the SMILES: C7, C8, C4, C21, C18, O1, C9, O14, C15, N17, O11, O2

atom x y z
H1 2.285 4.322 -0.678
C2 0.468 1.755 0.638
H3 -0.162 -3.062 -2.188
C4 1.836 2.820 2.329
C5 -0.970 -1.837 -0.661
H6 0.632 2.578 -1.335
C7 -0.575 -3.198 -1.186
C8 0.970 2.645 -0.310
H9 2.185 2.911 3.347
C10 -1.763 -4.145 -1.244
C11 0.914 1.850 1.956
H12 -2.198 -4.253 -0.246
H13 -1.425 -5.126 -1.570
C14 1.892 3.622 0.044
C15 2.307 3.688 1.361
H16 0.221 -3.603 -0.559
H17 -1.120 1.003 -0.608
H18 -1.180 0.429 1.059
H19 -3.076 -2.886 -1.844
F20 3.195 4.631 1.713
O21 -2.735 -3.723 -2.176
S22 0.398 -0.802 -0.242
H23 0.535 1.162 2.698
O24 -2.120 -1.472 -0.544
C25 -0.514 0.695 0.241

Bonds of each atom but hydrogen, with their lengths:
C2: C8 1.394, C11 1.395, C25 1.499
C4: H9 1.080, C11 1.389, C15 1.383
C5: C7 1.511, S22 1.766, O24 1.212
C7: H3 1.092, C5 1.511, C10 1.520, H16 1.091
C8: C2 1.394, H6 1.081, C14 1.389
C10: C7 1.520, H12 1.094, H13 1.088, O21 1.411
C11: C2 1.395, C4 1.389, H23 1.081
C14: H1 1.080, C8 1.389, C15 1.382
C15: C4 1.383, C14 1.382, F20 1.342
F20: C15 1.342
O21: C10 1.411, H19 0.963
S22: C5 1.766, C25 1.818
O24: C5 1.212
C25: C2 1.499, H17 1.088, H18 1.088, S22 1.818

Double bond: C5=O24
Aromatic bonds: C2:C8, C2:C11, C4:C11, C4:C15, C8:C14, C14:C15

SMILES: O=C(CCO)SCc1ccc(F)cc1

Atoms in the order of the SMILES: O24, C5, C7, C10, O21, S22, C25, C2, C11, C4, C15, F20, C14, C8